Computed bond dissociation enthalpies of NCC1CC(CO)CO1 (gas phase, 298.15 K, ±2 kJ/mol)

bond: radicals formed, bond dissociation enthalpy (kJ/mol)
- O-H: NCC1CC(C[O])CO1 + [H], 445
- N-H: [NH]CC1CC(CO)CO1 + [H], 428
- C-H: NCC1C[C](CO)CO1 + [H], 409
- C-H: NCC1[CH]C(CO)CO1 + [H], 408
- C-O: [CH2]C1COC(CN)C1 + [OH], 404
- C-H: NCC1CC(CO)[CH]O1 + [H], 402
- C-H: N[CH]C1CC(CO)CO1 + [H], 396
- C-H: NCC1CC([CH]O)CO1 + [H], 392
- C-H: NC[C]1CC(CO)CO1 + [H], 391
- C-N: [NH2] + [CH2]C1CC(CO)CO1, 375
- C-C: NCC1C[CH]CO1 + [CH2]O, 366
- C-C: [CH2]N + OCC1C[CH]OC1, 343